Calculated geometry and vibrations (gas phase, Å, at the energy minimum)

N=C(Br)Cc1ccc([N+](=O)[O-])cc1, C8H7BrN2O2

20
N=C(Br)Cc1ccc([N+](=O)[O-])cc1
N 3.537 -0.445 1.093
C 2.697 0.466 0.910
C 2.038 0.737 -0.412
C -1.763 0.878 -0.335
O -3.683 -2.100 -0.223
Br 2.082 1.642 2.320
H -2.567 1.597 -0.322
N -3.456 -0.900 -0.250
C 0.264 -1.036 -0.359
H -1.333 -2.489 -0.292
O -4.311 -0.027 -0.235
H -0.184 2.322 -0.396
H 1.055 -1.773 -0.362
H 3.865 -0.502 2.053
C 0.588 0.321 -0.391
C -2.051 -0.476 -0.304
C -1.060 -1.446 -0.316
H 2.123 1.797 -0.644
H 2.588 0.164 -1.157
C -0.431 1.270 -0.378

Frequencies (harmonic, cm-1): 22, 32, 55, 61, 118, 202, 258, 313, 354, 366, 381, 417, 478, 524, 529, 592, 640, 666, 712, 766, 814, 851, 870, 872, 900, 963, 983, 998, 1004, 1037, 1120, 1134, 1172, 1198, 1225, 1250, 1320, 1338, 1350, 1387, 1449, 1477, 1535, 1587, 1650, 1657, 1718, 3069, 3129, 3188, 3193, 3236, 3236, 3510
Zero-point energy: 89.9 kcal/mol
Entropy at 298.15 K (vibrations below 60 cm^-1 counted as 60): 462.6 J/(mol K)
Rotational constants (GHz): 1.356, 0.261, 0.243

CC(=O)Nc1nocc1/N=N/c1c(F)ccc2ocnc12, C12H8FN5O3

29
CC(=O)Nc1nocc1/N=N/c1c(F)ccc2ocnc12
C -0.831 1.246 -3.682
F 0.887 1.591 -2.138
H 3.601 0.730 3.664
C 4.060 0.064 2.936
C -2.055 0.692 -4.026
N -0.235 0.149 -0.200
O 0.073 -0.810 4.088
O -3.859 -0.735 -3.138
C 1.138 -0.223 2.291
C -0.926 0.294 -1.415
H 1.774 0.312 0.458
N 1.343 -0.495 3.558
C 3.484 0.296 1.572
H -2.492 0.833 -5.002
N -3.041 -1.108 -1.072
C -0.259 -0.350 1.955
C -2.675 -0.059 -3.042
N -0.967 -0.179 0.774
C -0.296 1.033 -2.414
H -1.857 -0.931 3.390
N 2.112 0.135 1.396
H 5.128 0.240 2.875
H -0.269 1.847 -4.380
C -0.836 -0.715 3.129
C -3.983 -1.326 -1.921
H -4.862 -1.929 -1.776
H 3.856 -0.950 3.272
C -2.164 -0.273 -1.766
O 4.150 0.618 0.613

Frequencies (harmonic, cm-1): 9, 42, 47, 62, 83, 103, 124, 162, 190, 192, 223, 246, 265, 305, 315, 360, 381, 399, 427, 455, 507, 540, 548, 572, 576, 582, 627, 630, 665, 694, 731, 749, 772, 792, 795, 823, 847, 873, 876, 887, 909, 935, 950, 972, 1034, 1041, 1064, 1073, 1124, 1155, 1171, 1231, 1248, 1258, 1310, 1318, 1321, 1341, 1370, 1385, 1419, 1461, 1463, 1485, 1497, 1516, 1521, 1556, 1578, 1644, 1656, 1665, 1773, 3066, 3140, 3179, 3218, 3231, 3276, 3279, 3534
Zero-point energy: 125.6 kcal/mol
Entropy at 298.15 K (vibrations below 60 cm^-1 counted as 60): 556.8 J/(mol K)
Rotational constants (GHz): 0.563, 0.182, 0.141

C#C[C@H]1CC[C@H](CCO)C1, C9H14O

24
C#C[C@H]1CC[C@H](CCO)C1
C -0.688 0.006 0.201
H -1.289 0.234 -0.680
H -0.214 1.048 2.038
H -2.453 -2.844 -1.548
H -0.548 -2.747 -0.232
H -1.988 -3.176 0.704
C 1.573 0.996 -0.006
O -2.346 -2.059 -1.009
C 0.514 2.072 0.287
H 0.785 -0.574 -1.314
C 0.754 -0.300 -0.261
H 1.184 -1.129 0.303
C 2.483 1.344 -1.091
H 3.866 1.898 -2.800
H 2.167 0.858 0.900
C -0.560 1.288 1.027
H -0.766 -1.394 1.830
C -1.525 -2.387 0.106
H -2.344 -0.822 1.294
H 0.116 2.454 -0.655
H 0.924 2.911 0.846
C 3.217 1.638 -2.002
H -1.504 1.825 1.117
C -1.358 -1.138 0.945

Frequencies (harmonic, cm-1): 17, 73, 112, 127, 182, 202, 260, 266, 339, 400, 472, 499, 514, 536, 581, 639, 641, 798, 820, 867, 889, 944, 954, 965, 1015, 1018, 1066, 1079, 1094, 1128, 1151, 1162, 1187, 1233, 1255, 1266, 1292, 1305, 1315, 1323, 1330, 1358, 1375, 1377, 1411, 1456, 1478, 1495, 1499, 1511, 1530, 2169, 3005, 3019, 3021, 3037, 3044, 3051, 3054, 3057, 3075, 3098, 3110, 3115, 3466, 3859
Zero-point energy: 132.9 kcal/mol
Entropy at 298.15 K (vibrations below 60 cm^-1 counted as 60): 424.1 J/(mol K)
Rotational constants (GHz): 2.454, 0.689, 0.592

CN(C)CNS(=O)(=O)c1cccc(C(=O)O)c1, C10H14N2O4S

31
CN(C)CNS(=O)(=O)c1cccc(C(=O)O)c1
H 2.892 2.604 -1.531
C -1.071 -0.842 0.552
H 3.289 2.294 -3.222
C -1.873 -0.488 2.782
O -2.172 0.397 -1.426
H 2.016 -1.102 -3.210
C -2.673 0.257 3.787
H 0.179 -2.552 0.241
C 2.557 2.104 -2.439
S -0.977 -0.325 -1.137
O -3.301 1.327 3.265
C 2.060 -0.033 -3.410
C -1.829 -0.096 1.447
N 0.231 0.754 -1.216
N 2.469 0.674 -2.206
H 0.110 -3.234 2.631
H 1.664 -0.721 -0.927
H 1.075 0.286 -3.770
H 2.059 0.845 -0.195
C -1.168 -1.614 3.210
H -3.793 1.728 3.991
H 1.601 2.543 -2.756
C -0.424 -2.354 2.303
H 2.795 0.150 -4.191
O -0.566 -1.464 -1.892
H -1.225 -1.894 4.252
O -2.762 -0.048 4.949
C -0.374 -1.973 0.966
H -2.391 0.759 1.104
C 1.646 0.356 -1.077
H -0.041 1.664 -0.877

Frequencies (harmonic, cm-1): 18, 31, 35, 55, 96, 107, 122, 158, 198, 209, 236, 247, 264, 296, 320, 350, 384, 405, 422, 426, 450, 469, 492, 520, 566, 598, 609, 620, 641, 699, 710, 769, 834, 837, 851, 865, 945, 969, 1006, 1015, 1017, 1037, 1074, 1089, 1097, 1109, 1122, 1143, 1183, 1191, 1196, 1226, 1226, 1311, 1331, 1340, 1366, 1395, 1401, 1408, 1444, 1448, 1455, 1468, 1485, 1487, 1501, 1513, 1515, 1529, 1628, 1647, 1802, 2967, 2994, 3062, 3074, 3089, 3122, 3128, 3135, 3198, 3212, 3218, 3224, 3600, 3779
Zero-point energy: 154.2 kcal/mol
Entropy at 298.15 K (vibrations below 60 cm^-1 counted as 60): 549.6 J/(mol K)
Rotational constants (GHz): 0.859, 0.210, 0.204